**Reaction energies, calculated (gas phase, 298.15 K, ±0.7 kcal/mol)**

reaction	heat of reaction (kcal/mol)
COC1=CCCC1 + O (water) -> COC1CCCC1O	-5.4
COC1=CCCC1 + Br (hydrogen bromide) -> COC1(Br)CCCC1	-15.8
COC1=CCCC1 + ClCl (chlorine) -> ClCOC1=CCCC1 + Cl (hydrogen chloride)	-30.0
COC1=CCCC1 + Cl (hydrogen chloride) -> COC1CCCC1Cl	-10.1
COC1=CCCC1 + Cl (hydrogen chloride) -> COC1(Cl)CCCC1	-14.1
COC1=CCCC1 + BrBr (bromine) -> COC1(Br)CCCC1Br	-28.0
COC1=CCCC1 + Br (hydrogen bromide) -> COC1CCCC1Br	-12.2
COC1=CCCC1 + O (water) -> COC1(O)CCCC1	-12.8
CNC1CNC(C(=O)OC)C1 + C (methane) -> CNC1CNC(C)C1 + COC=O (methyl formate)	9.2
CNC1CNC(C(=O)OC)C1 + O (water) -> CNC1CNC(C(=O)O)C1 + CO (methanol)	4.0
CNC1CNC(C(=O)OC)C1 + ClCl (chlorine) -> COC(=O)C1CC(NCCl)CN1 + Cl (hydrogen chloride)	-33.8
CNC1CNC(C(=O)OC)C1 + ClCl (chlorine) -> CNC1CC(C(=O)OC)NC1Cl + Cl (hydrogen chloride)	-36.0
C=COC(=O)CC=O + O (water) -> C=CO (vinyl alcohol) + O=CCC(=O)O	-0.1
C=COC(=O)CC=O + ClCl (chlorine) -> C=COC(=O)C(Cl)C=O + Cl (hydrogen chloride)	-22.9
C=COC(=O)CC=O + OO (hydrogen peroxide) -> C=COC(=O)CC(=O)O + O (water)	-87.8
C=COC(=O)CC=O + Cl (hydrogen chloride) -> O=CCC(=O)OCCCl	-14.1
C=COC(=O)CC=O + O (water) -> O=CCC(=O)OCCO	-11.1
C=COC(=O)CC=O + C=CC=C (1,3-butadiene) -> O=CCC(=O)OC1CC=CCC1	-42.4
C=COC(=O)CC=O + C (methane) -> C=COC(=O)CC + C=O (formaldehyde)	7.2
C=COC(=O)CC=O + [H][H] (hydrogen) -> CCOC(=O)CC=O	-31.3
C=CSC(C=C)c1ccco1 + BrBr (bromine) -> C=CC(SC(Br)CBr)c1ccco1	-26.5
C=CSC(C=C)c1ccco1 + Br (hydrogen bromide) -> C=CC(SCCBr)c1ccco1	-17.5
C=CSC(C=C)c1ccco1 + C=CC=C (1,3-butadiene) -> C=CSC(c1ccco1)C1CC=CCC1	-40.4
C=CSC(C=C)c1ccco1 + C (methane) -> C=CCSC=C + Cc1ccco1 (2-methylfuran)	1.9
C=CSC(C=C)c1ccco1 + ClCl (chlorine) -> C=CSC(C=C)c1occc1Cl + Cl (hydrogen chloride)	-26.2
C=CSC(C=C)c1ccco1 + O (water) -> C=CSC(CCO)c1ccco1	-9.9
C=CSC(C=C)c1ccco1 + O[N+](=O)[O-] (nitric acid) -> C=CSC(C=C)c1ccc([N+](=O)[O-])o1 + O (water)	-25.3
C=CSC(C=C)c1ccco1 + Cl (hydrogen chloride) -> C=CC(SCCCl)c1ccco1	-14.5
CS(=O)(=O)c1cc(C#N)cc(C(=O)O)n1 + ClCl (chlorine) -> N#Cc1cc(C(=O)O)nc(S(=O)(=O)CCl)c1 + Cl (hydrogen chloride)	-22.6
CS(=O)(=O)c1cc(C#N)cc(C(=O)O)n1 + O (water) -> CS(=O)(=O)c1cc(C(N)=O)cc(C(=O)O)n1	-21.3
CS(=O)(=O)c1cc(C#N)cc(C(=O)O)n1 + O[N+](=O)[O-] (nitric acid) -> CS(=O)(=O)c1cc(C#N)c([N+](=O)[O-])c(C(=O)O)n1 + O (water)	-13.9
CS(=O)(=O)c1cc(C#N)cc(C(=O)O)n1 + CO (methanol) -> COC(=O)c1cc(C#N)cc(S(C)(=O)=O)n1 + O (water)	-4.7
CS(=O)(=O)c1cc(C#N)cc(C(=O)O)n1 + CN (methylamine) -> CNC(=O)c1cc(C#N)cc(S(C)(=O)=O)n1 + O (water)	-12.1
CS(=O)(=O)c1cc(C#N)cc(C(=O)O)n1 + O[N+](=O)[O-] (nitric acid) -> CS(=O)(=O)c1nc(C(=O)O)cc(C#N)c1[N+](=O)[O-] + O (water)	-14.3
CS(=O)(=O)c1cc(C#N)cc(C(=O)O)n1 + C (methane) -> Cc1cc(C#N)cc(S(C)(=O)=O)n1 + O=CO (formic acid)	4.1
CS(=O)(=O)c1cc(C#N)cc(C(=O)O)n1 + C (methane) -> C#N (hydrogen cyanide) + Cc1cc(C(=O)O)nc(S(C)(=O)=O)c1	1.1
O=C(CC(O)CO)C[N+](=O)[O-] + NO (hydroxylamine) -> O=[N+]([O-])CC(CC(O)CO)=NO + O (water)	-12.6
O=C(CC(O)CO)C[N+](=O)[O-] -> O=C(C=CCO)C[N+](=O)[O-] + O (water)	12.9
O=C(CC(O)CO)C[N+](=O)[O-] -> O=CC(O)CC(=O)C[N+](=O)[O-] + [H][H] (hydrogen)	19.9
O=C(CC(O)CO)C[N+](=O)[O-] + ClCl (chlorine) -> O=C(CC(O)CO)C(Cl)[N+](=O)[O-] + Cl (hydrogen chloride)	-21.5
O=C(CC(O)CO)C[N+](=O)[O-] + C (methane) -> CC(O)CC(=O)C[N+](=O)[O-] + CO (methanol)	6.4
O=C(CC(O)CO)C[N+](=O)[O-] + CO (methanol) -> COC(O)(CC(O)CO)C[N+](=O)[O-]	-13.0
O=C(CC(O)CO)C[N+](=O)[O-] + CN (methylamine) -> CN=C(CC(O)CO)C[N+](=O)[O-] + O (water)	-1.8
O=C(CC(O)CO)C[N+](=O)[O-] -> O=C(CO)CC(=O)C[N+](=O)[O-] + [H][H] (hydrogen)	17.0
C#CCC=COC(C=C)S(C)(=O)=O + BrBr (bromine) -> C#CCC(Br)C(Br)OC(C=C)S(C)(=O)=O	-28.6
C#CCC=COC(C=C)S(C)(=O)=O + Br (hydrogen bromide) -> C#CCC=COC(C(C)Br)S(C)(=O)=O	-16.2
C#CCC=COC(C=C)S(C)(=O)=O + O (water) -> C#CCC=COC(C(C)O)S(C)(=O)=O	-13.5
C#CCC=COC(C=C)S(C)(=O)=O + Br (hydrogen bromide) -> C#CCC=COC(CCBr)S(C)(=O)=O	-16.7
C#CCC=COC(C=C)S(C)(=O)=O + C (methane) -> C#CCC=COC(C)S(C)(=O)=O + C=C (ethylene)	4.6
C#CCC=COC(C=C)S(C)(=O)=O + [H][H] (hydrogen) -> C=CCC=COC(C=C)S(C)(=O)=O	-40.5
C#CCC=COC(C=C)S(C)(=O)=O + Cl (hydrogen chloride) -> C#CCC=COC(C(C)Cl)S(C)(=O)=O	-14.0
C#CCC=COC(C=C)S(C)(=O)=O + Cl (hydrogen chloride) -> C#CCC=COC(CCCl)S(C)(=O)=O	-14.6
C[Si](C)(C)CC(N=O)C1CC1 + C (methane) -> CC(N=O)C1CC1 + C[Si](C)(C)C	0.8
C[Si](C)(C)CC(N=O)C1CC1 + ClCl (chlorine) -> C[Si](C)(C)CC(Cl)(N=O)C1CC1 + Cl (hydrogen chloride)	-30.2
C[Si](C)(C)CC(N=O)C1CC1 + C (methane) -> CC1CC1 (methylcyclopropane) + C[Si](C)(C)CCN=O	5.5
C[Si](C)(C)CC(N=O)C1CC1 + ClCl (chlorine) -> C[Si](C)(C)CC(N=O)C1(Cl)CC1 + Cl (hydrogen chloride)	-28.4
C[Si](C)(C)CC(N=O)C1CC1 + [H][H] (hydrogen) -> CCCC(C[Si](C)(C)C)N=O	-35.0
C[Si](C)(C)CC(N=O)C1CC1 + [H][H] (hydrogen) -> CC(C)C(C[Si](C)(C)C)N=O	-36.4